Enthalpies of homolysis of CC(=O)OC1CCN(C)C(=O)C1 (calculated, isolated molecules, 298.15 K, machine-learned potential, ±0.02 eV)

| bond | radicals formed | enthalpy of homolysis (eV) |
| --- | --- | --- |
| C-O | CC([O])=O + CN1CC[CH]CC1=O | 3.912 |
| C-H | CC(=O)OC1C[CH]N(C)C(=O)C1 + [H] (hydrogen atom) | 3.952 |
| C-N | CC(=O)OC1CC[N]C(=O)C1 + [CH3] (methyl radical) | 4.007 |
| C-H | [CH2]N1CCC(OC(C)=O)CC1=O + [H] (hydrogen atom) | 4.066 |
| C-C | [CH3] (methyl radical) + CN1CCC(O[C]=O)CC1=O | 4.105 |
| C-H | CC(=O)OC1[CH]C(=O)N(C)CC1 + [H] (hydrogen atom) | 4.161 |
| C-H | [CH2]C(=O)OC1CCN(C)C(=O)C1 + [H] (hydrogen atom) | 4.284 |
| C-H | CC(=O)O[C]1CCN(C)C(=O)C1 + [H] (hydrogen atom) | 4.323 |
| C-O | C[C]=O (acetyl radical) + CN1CCC([O])CC1=O | 4.390 |
| C-H | CC(=O)OC1[CH]CN(C)C(=O)C1 + [H] (hydrogen atom) | 4.390 |